# Reaction thermochemistry, computed (isolated molecules, 298.15 K, from a machine-learned potential, ±0.03 eV)

reaction: type | heat of reaction (eV) | ΔG (eV)
Clc1ccc(C2OC2C2CO2)cc1 + water (O) = OC(c1ccc(Cl)cc1)C(O)C1CO1: opening of the epoxide with water | -1.003 | -0.498
Clc1ccc(C2OC2C2CO2)cc1 + chlorine (ClCl) = Clc1ccc(C2(Cl)OC2C2CO2)cc1 + hydrogen chloride (Cl): chlorination of a saturated carbon | -1.284 | -1.249
Clc1ccc(C2OC2C2CO2)cc1 + chlorine (ClCl) = Clc1ccc(C2OC2(Cl)C2CO2)cc1 + hydrogen chloride (Cl): chlorination of a saturated carbon | -1.362 | -1.315
Clc1ccc(C2OC2C2CO2)cc1 + water (O) = OCC(O)C1OC1c1ccc(Cl)cc1: opening of the epoxide with water | -1.064 | -0.569
Clc1ccc(C2OC2C2CO2)cc1 + nitric acid (O[N+](=O)[O-]) = O=[N+]([O-])c1cc(C2OC2C2CO2)ccc1Cl + water (O): nitration of the aromatic ring with nitric acid | -0.991 | -0.925
Clc1ccc(C2OC2C2CO2)cc1 + chlorine (ClCl) = Clc1ccc(C2OC2C2CO2)cc1Cl + hydrogen chloride (Cl): chlorination of the aromatic ring | -1.176 | -1.144
Clc1ccc(C2OC2C2CO2)cc1 + chlorine (ClCl) = Clc1ccc(C2OC2C2CO2)c(Cl)c1 + hydrogen chloride (Cl): chlorination of the aromatic ring | -1.260 | -1.222
Clc1ccc(C2OC2C2CO2)cc1 + nitric acid (O[N+](=O)[O-]) = O=[N+]([O-])c1cc(Cl)ccc1C1OC1C1CO1 + water (O): nitration of the aromatic ring with nitric acid | -1.184 | -1.099
[N-]=[N+]=NCc1ccc(C(F)(F)F)cc1 + chlorine (ClCl) = [N-]=[N+]=NC(Cl)c1ccc(C(F)(F)F)cc1 + hydrogen chloride (Cl): chlorination of a saturated carbon | -1.265 | -1.239
[N-]=[N+]=NCc1ccc(C(F)(F)F)cc1 + nitric acid (O[N+](=O)[O-]) = [N-]=[N+]=NCc1ccc(C(F)(F)F)cc1[N+](=O)[O-] + water (O): nitration of the aromatic ring with nitric acid | -1.127 | -1.050
[N-]=[N+]=NCc1ccc(C(F)(F)F)cc1 + hydrogen ([H][H]) = NCc1ccc(C(F)(F)F)cc1 + nitrogen (N#N): reduction of the azide with hydrogen | -3.346 | -3.440
[N-]=[N+]=NCc1ccc(C(F)(F)F)cc1 + chlorine (ClCl) = [N-]=[N+]=NCc1ccc(C(F)(F)F)c(Cl)c1 + hydrogen chloride (Cl): chlorination of the aromatic ring | -1.121 | -1.084
[N-]=[N+]=NCc1ccc(C(F)(F)F)cc1 + methane (C) = Cc1ccc(CN=[N+]=[N-])cc1 + fluoroform (FC(F)F): exchange of groups with methane | 0.203 | 0.092
[N-]=[N+]=NCc1ccc(C(F)(F)F)cc1 + methane (C) = methyl azide (CN=[N+]=[N-]) + Cc1ccc(C(F)(F)F)cc1: exchange of groups with methane | 0.121 | -0.018
[N-]=[N+]=NCc1ccc(C(F)(F)F)cc1 + chlorine (ClCl) = [N-]=[N+]=NCc1ccc(C(F)(F)F)cc1Cl + hydrogen chloride (Cl): chlorination of the aromatic ring | -1.242 | -1.219
[N-]=[N+]=NCc1ccc(C(F)(F)F)cc1 + acetylene (C#C) = FC(F)(F)c1ccc(Cn2ccnn2)cc1: addition of acetylene to the azide | -2.873 | -2.318
[N-]=[N+]=CC(=O)Cc1ccccc1 + hydroxylamine (NO) = [N-]=[N+]=CC(Cc1ccccc1)=NO + water (O): oxime formation | -0.249 | -0.167
[N-]=[N+]=CC(=O)Cc1ccccc1 + chlorine (ClCl) = [N-]=[N+]=CC(=O)C(Cl)c1ccccc1 + hydrogen chloride (Cl): chlorination of a saturated carbon | -1.154 | -1.119
[N-]=[N+]=CC(=O)Cc1ccccc1 + nitric acid (O[N+](=O)[O-]) = [N-]=[N+]=CC(=O)Cc1cccc([N+](=O)[O-])c1 + water (O): nitration of the aromatic ring with nitric acid | -1.262 | -1.171
[N-]=[N+]=CC(=O)Cc1ccccc1 + water (O) = O=C(CO)Cc1ccccc1 + nitrogen (N#N): exchange of diazo nitrogen for water | -2.156 | -2.128
[N-]=[N+]=CC(=O)Cc1ccccc1 + methane (C) = diazomethane (C=[N+]=[N-]) + (2-oxopropyl)benzene (CC(=O)Cc1ccccc1): exchange of groups with methane | 0.492 | 0.397
[N-]=[N+]=CC(=O)Cc1ccccc1 + hydrogen ([H][H]) = [N-]=[N+]=CC(O)Cc1ccccc1: hydrogenation of the C=O bond | -0.256 | 0.124
[N-]=[N+]=CC(=O)Cc1ccccc1 + water (O) = [N-]=[N+]=CC(O)(O)Cc1ccccc1: hydration of the carbonyl group | 0.133 | 0.643
[N-]=[N+]=CC(=O)Cc1ccccc1 + methane (C) = CC(=O)C=[N+]=[N-] + toluene (Cc1ccccc1): exchange of groups with methane | 0.154 | 0.023